Calculated reaction thermochemistry (isolated molecules, 298.15 K, ±2 to 4 kJ/mol)

{"reaction": "C[Si](C)(C)C(O)C(O)c1ccc(C(F)(F)F)cc1 → C[Si](C)(C)C1OC1c1ccc(C(F)(F)F)cc1 + O", "delta_h_kj_per_mol": 81.9}
{"reaction": "C[Si](C)(C)C1OC1c1ccc(C(F)(F)F)c([N+](=O)[O-])c1 + O → C[Si](C)(C)C1OC1c1ccc(C(F)(F)F)cc1 + O[N+](=O)[O-]", "delta_h_kj_per_mol": 92.7}
{"reaction": "Cc1ccc(C2OC2[Si](C)(C)C)cc1 + FC(F)F → C[Si](C)(C)C1OC1c1ccc(C(F)(F)F)cc1 + C", "delta_h_kj_per_mol": -23.4}
{"reaction": "C[Si](C)(C)C1OC1c1ccc(C(F)(F)F)c(Cl)c1 + Cl → C[Si](C)(C)C1OC1c1ccc(C(F)(F)F)cc1 + ClCl", "delta_h_kj_per_mol": 109.5}
{"reaction": "C[Si](C)(C)C1(Cl)OC1c1ccc(C(F)(F)F)cc1 + Cl → C[Si](C)(C)C1OC1c1ccc(C(F)(F)F)cc1 + ClCl", "delta_h_kj_per_mol": 135.7}
{"reaction": "C[Si](C)(C)C1OC1c1ccc(C(F)(F)F)cc1Cl + Cl → C[Si](C)(C)C1OC1c1ccc(C(F)(F)F)cc1 + ClCl", "delta_h_kj_per_mol": 120.6}
{"reaction": "C[Si](C)(C)C1OC1c1ccc(C(F)(F)F)cc1[N+](=O)[O-] + O → C[Si](C)(C)C1OC1c1ccc(C(F)(F)F)cc1 + O[N+](=O)[O-]", "delta_h_kj_per_mol": 114.9}
{"reaction": "C[Si](C)(CCl)C1OC1c1ccc(C(F)(F)F)cc1 + Cl → C[Si](C)(C)C1OC1c1ccc(C(F)(F)F)cc1 + ClCl", "delta_h_kj_per_mol": 106.0}
{"reaction": "CC(=O)OCC(C)CC(C)O → CC(=O)CC(C)COC(C)=O + [H][H]", "delta_h_kj_per_mol": 50.1}
{"reaction": "CC(=O)OCC(C)CC(C)=NO + O → CC(=O)CC(C)COC(C)=O + NO", "delta_h_kj_per_mol": 41.1}
{"reaction": "CC(=O)CC(CCl)COC(C)=O + Cl → CC(=O)CC(C)COC(C)=O + ClCl", "delta_h_kj_per_mol": 118.5}
{"reaction": "COC(C)(O)CC(C)COC(C)=O → CC(=O)CC(C)COC(C)=O + CO", "delta_h_kj_per_mol": 25.5}
{"reaction": "CC(=O)CC(C)CO + CC(=O)O → CC(=O)CC(C)COC(C)=O + O", "delta_h_kj_per_mol": -16.8}
{"reaction": "CN=C(C)CC(C)COC(C)=O + O → CC(=O)CC(C)COC(C)=O + CN", "delta_h_kj_per_mol": -1.2}
{"reaction": "CC(=O)OCC(C)CC(C)(O)O → CC(=O)CC(C)COC(C)=O + O", "delta_h_kj_per_mol": 8.6}
{"reaction": "CC(=O)CC(C)COC(=O)CCl + Cl → CC(=O)CC(C)COC(C)=O + ClCl", "delta_h_kj_per_mol": 99.3}
{"reaction": "Nc1cccc(NC(=O)CC(=O)O)c1 + 2 O → O=C(O)CC(=O)Nc1cccc([N+](=O)[O-])c1 + 3 [H][H]", "delta_h_kj_per_mol": 459.9}
{"reaction": "CC(=O)Nc1cccc([N+](=O)[O-])c1 + CC(=O)O → O=C(O)CC(=O)Nc1cccc([N+](=O)[O-])c1 + C", "delta_h_kj_per_mol": -9.6}
{"reaction": "O=C(O)CC(=O)Nc1cc([N+](=O)[O-])cc([N+](=O)[O-])c1 + O → O=C(O)CC(=O)Nc1cccc([N+](=O)[O-])c1 + O[N+](=O)[O-]", "delta_h_kj_per_mol": 113.5}
{"reaction": "O=C(O)CC(=O)Nc1cc([N+](=O)[O-])ccc1[N+](=O)[O-] + O → O=C(O)CC(=O)Nc1cccc([N+](=O)[O-])c1 + O[N+](=O)[O-]", "delta_h_kj_per_mol": 101.7}
{"reaction": "CC(=O)Nc1cccc([N+](=O)[O-])c1 + O=C=O → O=C(O)CC(=O)Nc1cccc([N+](=O)[O-])c1", "delta_h_kj_per_mol": 28.4}
{"reaction": "O=C(O)CC(=O)Nc1cccc([N+](=O)[O-])c1Cl + Cl → O=C(O)CC(=O)Nc1cccc([N+](=O)[O-])c1 + ClCl", "delta_h_kj_per_mol": 91.9}
{"reaction": "O=C(O)C(Cl)C(=O)Nc1cccc([N+](=O)[O-])c1 + Cl → O=C(O)CC(=O)Nc1cccc([N+](=O)[O-])c1 + ClCl", "delta_h_kj_per_mol": 88.0}
{"reaction": "CCC(=O)O + O=CNc1cccc([N+](=O)[O-])c1 → O=C(O)CC(=O)Nc1cccc([N+](=O)[O-])c1 + C", "delta_h_kj_per_mol": -35.7}
{"reaction": "CCC(O)C(=O)SC → CCC(=O)C(=O)SC + [H][H]", "delta_h_kj_per_mol": 77.0}
{"reaction": "CCC(=O)C(=O)S(C)=O + O → CCC(=O)C(=O)SC + OO", "delta_h_kj_per_mol": 150.7}
{"reaction": "CC + CSC(=O)C(C)=O → CCC(=O)C(=O)SC + C", "delta_h_kj_per_mol": -12.4}
{"reaction": "CCC(=NC)C(=O)SC + O → CCC(=O)C(=O)SC + CN", "delta_h_kj_per_mol": 13.9}
{"reaction": "CCC(=NO)C(=O)SC + O → CCC(=O)C(=O)SC + NO", "delta_h_kj_per_mol": 53.6}
{"reaction": "CCC(O)(C#N)C(=O)SC → CCC(=O)C(=O)SC + C#N", "delta_h_kj_per_mol": 49.2}
{"reaction": "CCC(O)(OC)C(=O)SC → CCC(=O)C(=O)SC + CO", "delta_h_kj_per_mol": 49.7}
{"reaction": "CCC(O)(O)C(=O)SC → CCC(=O)C(=O)SC + O", "delta_h_kj_per_mol": 29.1}
{"reaction": "CCC1CCC(OC)CC1 → C=CC1CCC(OC)CC1 + [H][H]", "delta_h_kj_per_mol": 124.5}
{"reaction": "C=CC1CCC(OC)CC1Cl + Cl → C=CC1CCC(OC)CC1 + ClCl", "delta_h_kj_per_mol": 132.2}
{"reaction": "COC1CCC(C(Br)CBr)CC1 → C=CC1CCC(OC)CC1 + BrBr", "delta_h_kj_per_mol": 115.6}
{"reaction": "COC1CCC(C(C)Cl)CC1 → C=CC1CCC(OC)CC1 + Cl", "delta_h_kj_per_mol": 72.4}
{"reaction": "C=CC1CCC(OCCl)CC1 + Cl → C=CC1CCC(OC)CC1 + ClCl", "delta_h_kj_per_mol": 137.9}
{"reaction": "COC1CCC(CCBr)CC1 → C=CC1CCC(OC)CC1 + Br", "delta_h_kj_per_mol": 71.9}
{"reaction": "COC1CCC(CCO)CC1 → C=CC1CCC(OC)CC1 + O", "delta_h_kj_per_mol": 30.8}
{"reaction": "COC1CCC(C2CC=CCC2)CC1 → C=CC1CCC(OC)CC1 + C=CC=C", "delta_h_kj_per_mol": 159.6}
{"reaction": "COC(Cl)=CC=O + O → COC(O)(Cl)CC=O", "delta_h_kj_per_mol": -74.5}
{"reaction": "COC(O)(Cl)CC(O)C#N → COC(O)(Cl)CC=O + C#N", "delta_h_kj_per_mol": 48.6}
{"reaction": "COC(O)(Cl)C(Cl)C=O + Cl → COC(O)(Cl)CC=O + ClCl", "delta_h_kj_per_mol": 93.2}
{"reaction": "COC(O)(Cl)CC=NO + O → COC(O)(Cl)CC=O + NO", "delta_h_kj_per_mol": 52.8}
{"reaction": "C=O + CCC(O)(Cl)OC → COC(O)(Cl)CC=O + C", "delta_h_kj_per_mol": -48.0}
{"reaction": "COC(O)(Cl)CC(=O)O + O → COC(O)(Cl)CC=O + OO", "delta_h_kj_per_mol": 373.0}
{"reaction": "COC(O)(O)CC=O + Cl → COC(O)(Cl)CC=O + O", "delta_h_kj_per_mol": 11.5}
{"reaction": "CC=O + COC(C)(O)Cl → COC(O)(Cl)CC=O + C", "delta_h_kj_per_mol": -14.0}
{"reaction": "CS(=O)(=O)NCN + 2 O → CS(=O)(=O)NC[N+](=O)[O-] + 3 [H][H]", "delta_h_kj_per_mol": 449.0}
{"reaction": "CS(=O)(=O)NC(Cl)[N+](=O)[O-] + Cl → CS(=O)(=O)NC[N+](=O)[O-] + ClCl", "delta_h_kj_per_mol": 96.1}
{"reaction": "O=[N+]([O-])CNS(=O)(=O)CCl + Cl → CS(=O)(=O)NC[N+](=O)[O-] + ClCl", "delta_h_kj_per_mol": 94.8}
{"reaction": "N#CC(N)CC(Br)CBr → C=CCC(N)C#N + BrBr", "delta_h_kj_per_mol": 112.6}
{"reaction": "C=CCC(N)(Cl)C#N + Cl → C=CCC(N)C#N + ClCl", "delta_h_kj_per_mol": 123.4}
{"reaction": "N#CC(N)CCCBr → C=CCC(N)C#N + Br", "delta_h_kj_per_mol": 68.9}
{"reaction": "C=CCC(N)C(N)=O → C=CCC(N)C#N + O", "delta_h_kj_per_mol": 87.1}
{"reaction": "CC(Cl)CC(N)C#N → C=CCC(N)C#N + Cl", "delta_h_kj_per_mol": 73.2}
{"reaction": "N#CC(N)CCCO → C=CCC(N)C#N + O", "delta_h_kj_per_mol": 37.8}
{"reaction": "N#CC(N)CCCCl → C=CCC(N)C#N + Cl", "delta_h_kj_per_mol": 59.8}
{"reaction": "C=CC + CC(N)C#N → C=CCC(N)C#N + C", "delta_h_kj_per_mol": -12.1}
{"reaction": "N + O=C(O)c1cccc(F)c1 → NC(=O)c1cccc(F)c1 + O", "delta_h_kj_per_mol": -0.2}
{"reaction": "Cc1cccc(F)c1 + NC=O → NC(=O)c1cccc(F)c1 + C", "delta_h_kj_per_mol": -31.4}
{"reaction": "NC(=O)c1ccc([N+](=O)[O-])c(F)c1 + O → NC(=O)c1cccc(F)c1 + O[N+](=O)[O-]", "delta_h_kj_per_mol": 93.0}
{"reaction": "NC(=O)c1cc(F)cc(Cl)c1 + Cl → NC(=O)c1cccc(F)c1 + ClCl", "delta_h_kj_per_mol": 118.3}
{"reaction": "NC(=O)c1cccc(F)c1Cl + Cl → NC(=O)c1cccc(F)c1 + ClCl", "delta_h_kj_per_mol": 101.1}
{"reaction": "NC(=O)c1cccc(F)c1[N+](=O)[O-] + O → NC(=O)c1cccc(F)c1 + O[N+](=O)[O-]", "delta_h_kj_per_mol": 84.7}
{"reaction": "CS(=O)(=O)C1COC(N)C1 + 2 O → CS(=O)(=O)C1COC([N+](=O)[O-])C1 + 3 [H][H]", "delta_h_kj_per_mol": 454.9}
{"reaction": "CS(=O)(=O)C1COC(Cl)([N+](=O)[O-])C1 + Cl → CS(=O)(=O)C1COC([N+](=O)[O-])C1 + ClCl", "delta_h_kj_per_mol": 101.5}
{"reaction": "CS(=O)(=O)C1CC([N+](=O)[O-])OC1Cl + Cl → CS(=O)(=O)C1COC([N+](=O)[O-])C1 + ClCl", "delta_h_kj_per_mol": 121.1}
{"reaction": "NC(=O)C=NC(=O)Cc1ccc(F)cc1[N+](=O)[O-] + O → NC(=O)C=NC(=O)Cc1ccc(F)cc1 + O[N+](=O)[O-]", "delta_h_kj_per_mol": 116.7}
{"reaction": "NC(=O)C=NC(=O)C(Cl)c1ccc(F)cc1 + Cl → NC(=O)C=NC(=O)Cc1ccc(F)cc1 + ClCl", "delta_h_kj_per_mol": 105.7}
{"reaction": "N + O=C(O)C=NC(=O)Cc1ccc(F)cc1 → NC(=O)C=NC(=O)Cc1ccc(F)cc1 + O", "delta_h_kj_per_mol": -20.9}
{"reaction": "NC(=O)C=NC(=O)Cc1ccc(F)c(Cl)c1 + Cl → NC(=O)C=NC(=O)Cc1ccc(F)cc1 + ClCl", "delta_h_kj_per_mol": 110.0}
{"reaction": "NC(=O)C=NC(=O)Cc1ccc(F)cc1Cl + Cl → NC(=O)C=NC(=O)Cc1ccc(F)cc1 + ClCl", "delta_h_kj_per_mol": 122.2}
{"reaction": "CC(=O)N=CC(N)=O + Cc1ccc(F)cc1 → NC(=O)C=NC(=O)Cc1ccc(F)cc1 + C", "delta_h_kj_per_mol": -9.4}
{"reaction": "NC(=O)CNC(=O)Cc1ccc(F)cc1 → NC(=O)C=NC(=O)Cc1ccc(F)cc1 + [H][H]", "delta_h_kj_per_mol": 153.9}
{"reaction": "CC=NC(=O)Cc1ccc(F)cc1 + NC=O → NC(=O)C=NC(=O)Cc1ccc(F)cc1 + C", "delta_h_kj_per_mol": -23.4}